**Conformers, calculated (isolated molecules, atoms numbered as in the SMILES, hydrogens last, ±0.1 kcal/mol)**

CS[C@H](C=O)/C=C\Cc1ccccc1

conformer	shape	energy above the lowest (kcal/mol)
1	C1-S2-C3-C4 74°; S2-C3-C4-O5 -104°; S2-C3-C6-C7 -81°; C6-C7-C8-C9 123°; C7-C8-C9-C10 -77°	0.00
2	C1-S2-C3-C4 72°; S2-C3-C4-O5 -104°; S2-C3-C6-C7 -80°; C6-C7-C8-C9 -117°; C7-C8-C9-C10 54°	0.65
3	C1-S2-C3-C4 -68°; S2-C3-C4-O5 107°; S2-C3-C6-C7 -129°; C6-C7-C8-C9 -104°; C7-C8-C9-C10 -102°	0.65
4	C1-S2-C3-C4 -68°; S2-C3-C4-O5 107°; S2-C3-C6-C7 -134°; C6-C7-C8-C9 -105°; C7-C8-C9-C10 -97°	0.67

C[C@H]1CS[C@H]([C@@H](N)O[C@]2(F)CC[C@@]2(F)[C@@H](C)N2CCCOC2)C1

conformer	shape	energy above the lowest (kcal/mol)
1	S4-C5-C6-N7 -57°; C5-C6-N7-H32 60°; C5-C6-O8-C9 110°; C6-O8-C9-F10 -60°; C12-C13-C15-C16 175°; C15 on N17 axial	0.00
2	S4-C5-C6-N7 -57°; C5-C6-N7-H32 -180°; C5-C6-O8-C9 108°; C6-O8-C9-F10 -58°; C12-C13-C15-C16 -80°; C15 on N17 axial	1.31
3	S4-C5-C6-N7 62°; C5-C6-N7-H32 -169°; C5-C6-O8-C9 121°; C6-O8-C9-F10 -65°; C12-C13-C15-C16 178°; C15 on N17 axial	3.08
4	S4-C5-C6-N7 62°; C5-C6-N7-H32 179°; C5-C6-O8-C9 147°; C6-O8-C9-F10 70°; C12-C13-C15-C16 177°; C15 on N17 equatorial	4.30
5	S4-C5-C6-N7 -60°; C5-C6-N7-H32 179°; C5-C6-O8-C9 154°; C6-O8-C9-F10 75°; C12-C13-C15-C16 43°; C15 on N17 axial	4.61

C[C@H]1CS[C@@H]([C@H](N)O[C@]2(F)CC[C@@]2(F)[C@H](C)N2CCCOC2)C1

conformer	shape	energy above the lowest (kcal/mol)
1	S4-C5-C6-N7 -61°; C5-C6-N7-H32 179°; C5-C6-O8-C9 -129°; C6-O8-C9-F10 73°; C12-C13-C15-C16 174°; C15 on N17 equatorial	0.00
2	S4-C5-C6-N7 -60°; C5-C6-N7-H32 178°; C5-C6-O8-C9 -152°; C6-O8-C9-F10 -60°; C12-C13-C15-C16 -60°	1.52
3	S4-C5-C6-N7 -58°; C5-C6-N7-H32 -179°; C5-C6-O8-C9 -156°; C6-O8-C9-F10 -63°; C12-C13-C15-C16 65°; C15 on N17 equatorial	1.66
4	S4-C5-C6-N7 -55°; C5-C6-N7-H32 -50°; C5-C6-O8-C9 -146°; C6-O8-C9-F10 75°; C12-C13-C15-C16 39°; C15 on N17 equatorial	2.85
5	S4-C5-C6-N7 -177°; C5-C6-N7-H32 87°; C5-C6-O8-C9 -151°; C6-O8-C9-F10 -65°; C12-C13-C15-C16 -60°; C15 on N17 axial	3.66